## Electron affinities of radicals (computed, isolated molecules, 298.15 K, machine-learned potential, ±0.5 kcal/mol)

| radical | anion | electron affinity (kcal/mol) |
| --- | --- | --- |
| C=CC1COC(C[O])C1 | C=CC1COC(C[O-])C1 | 48.9 |